Conformers of CC(=O)CCC(C)=O (computed, gas phase, atoms numbered as in the SMILES, hydrogens last, ±0.004 eV)

conformer	shape	ΔE (eV)
1	C1-C2-C4-C5 -163°; C2-C4-C5-C6 65°; C4-C5-C6-C7 -163°	0.000
2	C1-C2-C4-C5 153°; C2-C4-C5-C6 -66°; C4-C5-C6-C7 171°	0.002
3	C1-C2-C4-C5 180°; C2-C4-C5-C6 -180°; C4-C5-C6-C7 -180°	0.058
4	C1-C2-C4-C5 -174°; C2-C4-C5-C6 -177°; C4-C5-C6-C7 177°	0.060